**Computed conformers of C[C@H]1CC[C@H](Cc2[nH]cnc2NO)CC[C@H]1C(F)F (gas phase, atoms numbered as in the SMILES, hydrogens last, machine-learned potential, ±0.4 kJ/mol)**

conformer: shape | energy above the lowest (kJ/mol)
- 1: C4-C5-C6-C7 174°; C5-C6-C7-N8 111°; N10-C11-N12-O13 129°; C11-N12-O13-H34 132°; C15-C16-C17-F18 -68° | 0.00
- 2: C4-C5-C6-C7 64°; C5-C6-C7-N8 -115°; N10-C11-N12-O13 -128°; C11-N12-O13-H34 -133°; C15-C16-C17-F18 177° | 1.56
- 3: C4-C5-C6-C7 178°; C5-C6-C7-N8 -64°; N10-C11-N12-O13 -96°; C11-N12-O13-H34 -129°; C15-C16-C17-F18 176° | 2.03
- 4: C4-C5-C6-C7 -68°; C5-C6-C7-N8 -96°; N10-C11-N12-O13 -134°; C11-N12-O13-H34 -132°; C15-C16-C17-F18 57° | 2.77